# Tautomers (calculated, gas phase, 298.15 K, ±2 kJ/mol)

tautomer A,tautomer B,ΔH (A to B) (kJ/mol),ΔG (A to B) (kJ/mol)
C=C(O)Oc1nc(Cc2ccccc2)co1,CC(=O)Oc1nc(Cc2ccccc2)co1,-85,-89
C=C(O)Oc1nc(Cl)co1,CC(=O)Oc1nc(Cl)co1,-91,-95
C=C(O)Oc1nc(N(C)C)co1,CC(=O)Oc1nc(N(C)C)co1,-86,-91